Reaction enthalpies from bond strengths (computed, gas phase, 298.15 K, bond dissociation enthalpies in kJ/mol, ±3 kJ/mol)

N#CCCOCc1ccc(C(F)(F)F)cc1 + C → CC(F)(F)F + N#CCCOCc1ccccc1; broken C-C in N#CCCOCc1ccc(C(F)(F)F)cc1 462.9, C-H in C 438.0; formed C-C in CC(F)(F)F 430.4, C-H in N#CCCOCc1ccccc1 472.3; ΔH 900.9 - 902.7 = -1.8 kJ/mol